**Bond lengths and angles of C=C(C)/C=C\[C@H]1C[C@H]1[SiH3], calculated (gas phase, atoms numbered as in the SMILES, hydrogens last)**

bond: length (Å)
- C1=C2: 1.339
- C2-C3: 1.502
- C2-C4: 1.471
- C4=C5: 1.342
- C5-C6: 1.475
- C6-C7: 1.497
- C7-C8: 1.511
- C8-Si9: 1.852
- C8-C6: 1.529

angle: value (degrees)
- C1-C2-C3: 121.8
- C1-C2-C4: 122.7
- C3-C2-C4: 115.5
- C2-C4-C5: 127.1
- C4-C5-C6: 126.3
- C5-C6-C7: 119.4
- C5-C6-C8: 120.3
- C7-C6-C8: 59.9
- C6-C7-C8: 61.1
- C7-C8-Si9: 121.5
- C7-C8-C6: 59.0
- Si9-C8-C6: 121.8